Conformers (calculated, isolated molecules, atoms numbered as in the SMILES, hydrogens last, ±0.4 kJ/mol):

**CS[C@@H]1C[C@H](OC(=O)[C@H]2CCCc3ccccc32)c2snnc2O1**

conformer  shape                                                                   energy above the lowest (kJ/mol)
1          C1-S2-C3-C4 -176°; C4-C5-O6-C7 85°; C5-O6-C7-O8 -6°; O6-C7-C9-C10 167°  0.0
2          C1-S2-C3-C4 -176°; C4-C5-O6-C7 81°; C5-O6-C7-O8 4°; O6-C7-C9-C10 -52°   2.7
3          C1-S2-C3-C4 58°; C4-C5-O6-C7 80°; C5-O6-C7-O8 5°; O6-C7-C9-C10 -53°     4.9
4          C1-S2-C3-C4 -177°; C4-C5-O6-C7 79°; C5-O6-C7-O8 2°; O6-C7-C9-C10 91°    6.8

**COc1ccc(/C(=C/N)C2CC2)cc1**

conformer  shape                                                                       energy above the lowest (kJ/mol)
1          C1-O2-C3-C4 -180°; C5-C6-C7-C8 32°; C7-C8-N9-H21 155°; C6-C7-C10-C11 48°    0.0
2          C1-O2-C3-C4 -180°; C5-C6-C7-C8 30°; C7-C8-N9-H21 -18°; C6-C7-C10-C11 53°    0.4
3          C1-O2-C3-C4 180°; C5-C6-C7-C8 -148°; C7-C8-N9-H21 -151°; C6-C7-C10-C11 52°  0.5

**COc1ccc(/C(=C\N)C2CC2)cc1**

conformer  shape                                                                       energy above the lowest (kJ/mol)
1          C1-O2-C3-C4 0°; C5-C6-C7-C8 141°; C7-C8-N9-H21 -22°; C6-C7-C10-C11 158°     0.0
2          C1-O2-C3-C4 180°; C5-C6-C7-C8 39°; C7-C8-N9-H21 23°; C6-C7-C10-C11 69°      1.3
3          C1-O2-C3-C4 179°; C5-C6-C7-C8 118°; C7-C8-N9-H21 149°; C6-C7-C10-C11 -147°  5.0
4          C1-O2-C3-C4 180°; C5-C6-C7-C8 -87°; C7-C8-N9-H21 -17°; C6-C7-C10-C11 151°   5.7

**CP(C)CC(N)(N)C#N**

conformer  shape                                                                      energy above the lowest (kJ/mol)
1          C1-P2-C4-C5 96°; P2-C4-C5-N6 179°; C4-C5-N6-H18 58°; C4-C5-N7-H20 -177°    0.0
2          C1-P2-C4-C5 95°; P2-C4-C5-N6 -178°; C4-C5-N6-H18 -69°; C4-C5-N7-H20 -173°  0.4
3          C1-P2-C4-C5 166°; P2-C4-C5-N6 61°; C4-C5-N6-H18 -178°; C4-C5-N7-H20 53°    1.5
4          C1-P2-C4-C5 -96°; P2-C4-C5-N6 -61°; C4-C5-N6-H18 55°; C4-C5-N7-H20 175°    6.6
5          C1-P2-C4-C5 104°; P2-C4-C5-N6 -53°; C4-C5-N6-H18 -177°; C4-C5-N7-H20 58°   7.2

**O=C(NC(=O)c1nnno1)Nc1cc[nH]c1**

conformer  shape                                                                                                                       energy above the lowest (kJ/mol)
1          O1-C2-N3-C4 -180°; C2-N3-C4-O5 0°; N3-C4-C6-N7 1°; O1-C2-N11-C12 0°; C2-N11-C12-C13 -180°; hydrogen bond N11-H···O5 1.91 Å  0.0
2          O1-C2-N3-C4 180°; C2-N3-C4-O5 0°; N3-C4-C6-N7 0°; O1-C2-N11-C12 0°; C2-N11-C12-C13 0°; hydrogen bond N11-H···O5 1.91 Å      6.8

**CC(=O)N[C@@H]1C[C@@H](S(N)(=O)=O)CC[C@@H]2SCCC[C@@]21CN**

conformer  shape                                                                                                                                                                                                                       energy above the lowest (kJ/mol)
1          C1-C2-N4-C5 -172°; C2-N4-C5-C6 -64°; C6-C7-S8-N9 -51°; C7-S8-N9-H30 -141°; C18-C19-C20-N21 -40°; C13 on C14 axial; C20 on C19 axial; C5 on C19 equatorial; hydrogen bond N4-H···N21 1.92 Å; hydrogen bond N9-H···O3 1.89 Å  0.0
2          C1-C2-N4-C5 171°; C2-N4-C5-C6 -115°; C6-C7-S8-N9 82°; C7-S8-N9-H30 -101°; C18-C19-C20-N21 -180°; hydrogen bond N9-H···O3 2.07 Å; hydrogen bond N21-H···O3 2.22 Å                                                            10.4
3          C1-C2-N4-C5 173°; C2-N4-C5-C6 -92°; C6-C7-S8-N9 72°; C7-S8-N9-H30 -91°; C18-C19-C20-N21 -37°; C13 on C14 axial; C20 on C19 axial; C5 on C19 equatorial; hydrogen bond N9-H···O3 1.92 Å                                      19.3
4          C1-C2-N4-C5 176°; C2-N4-C5-C6 -128°; C6-C7-S8-N9 62°; C7-S8-N9-H30 -115°; C18-C19-C20-N21 -175°; C13 on C14 axial; C20 on C19 axial; C5 on C19 equatorial                                                                   24.0
5          C1-C2-N4-C5 -180°; C2-N4-C5-C6 -116°; C6-C7-S8-N9 64°; C7-S8-N9-H30 -113°; C18-C19-C20-N21 -58°; C13 on C14 equatorial; C20 on C19 equatorial; C5 on C19 axial; hydrogen bond N21-H···O3 2.12 Å                             31.7